Conformers (computed, isolated molecules, atoms numbered as in the SMILES, hydrogens last, machine-learned potential, ±0.1 kcal/mol)

C#CC/C=C/CC=[N+]=[N-]:

| conformer | shape | ΔE (kcal/mol) |
| --- | --- | --- |
| 1 | C2-C3-C4-C5 0°; C4-C5-C6-C7 115°; C5-C6-C7-N8 -47° | 0.00 |
| 2 | C2-C3-C4-C5 -1°; C4-C5-C6-C7 118°; C5-C6-C7-N8 114° | 0.10 |
| 3 | C2-C3-C4-C5 1°; C4-C5-C6-C7 -4°; C5-C6-C7-N8 94° | 0.11 |
| 4 | C2-C3-C4-C5 123°; C4-C5-C6-C7 118°; C5-C6-C7-N8 117° | 0.55 |
| 5 | C2-C3-C4-C5 -123°; C4-C5-C6-C7 119°; C5-C6-C7-N8 117° | 0.62 |

17
C#CC/C=C/CC=[N+]=[N-] conformer 1, 0.00 kcal/mol
C 0.2644 2.0231 -2.6638
C 0.6612 0.9449 -2.3010
C 1.1345 -0.3602 -1.8483
C 0.4417 -0.8801 -0.6173
C -0.5307 -0.2597 0.0466
C -1.1649 -0.8134 1.2861
C -0.8911 0.0393 2.4985
N 0.3195 0.4461 2.7235
N 1.3943 0.7973 2.8726
H -0.0747 2.9758 -2.9859
H 2.2082 -0.3003 -1.6556
H 1.0159 -1.0823 -2.6594
H 0.7891 -1.8470 -0.2679
H -0.8714 0.7138 -0.2877
H -2.2483 -0.8441 1.1669
H -0.8320 -1.8436 1.4402
H -1.6157 0.2903 3.2525

17
C#CC/C=C/CC=[N+]=[N-] conformer 2, 0.10 kcal/mol
C 3.1263 -1.3275 0.2102
C 2.5994 -0.3112 0.5859
C 1.9503 0.9145 1.0422
C 0.4610 0.9495 0.8240
C -0.2618 -0.0136 0.2576
C -1.7461 0.0752 0.0538
C -2.1220 0.0261 -1.4011
N -2.7991 -0.9766 -1.8631
N -3.4052 -1.8659 -2.2446
H 3.5987 -2.2199 -0.1170
H 2.1612 1.0514 2.1054
H 2.4078 1.7673 0.5351
H -0.0322 1.8518 1.1709
H 0.2295 -0.9124 -0.0979
H -2.2410 -0.7553 0.5609
H -2.1224 0.9944 0.5073
H -1.8044 0.7522 -2.1297

17
C#CC/C=C/CC=[N+]=[N-] conformer 3, 0.11 kcal/mol
C 0.1577 -1.0750 -3.4926
C -0.5217 -0.5479 -2.6485
C -1.3384 0.0880 -1.6184
C -0.6482 0.2685 -0.2925
C 0.6034 -0.0898 -0.0222
C 1.2873 0.0875 1.3087
C 0.4979 0.8096 2.3568
N -0.2027 0.1341 3.2129
N -0.7965 -0.4828 3.9673
H 0.7476 -1.5378 -4.2439
H -1.6736 1.0615 -1.9838
H -2.2450 -0.5034 -1.4714
H -1.2517 0.7292 0.4816
H 1.1986 -0.5526 -0.8021
H 1.5777 -0.8944 1.6907
H 2.2241 0.6267 1.1519
H 0.3835 1.8787 2.4055

17
C#CC/C=C/CC=[N+]=[N-] conformer 4, 0.55 kcal/mol
C -0.1517 0.9159 -3.8368
C 0.2727 1.2079 -2.7474
C 0.7632 1.5569 -1.4126
C -0.1048 0.9889 -0.3245
C 0.3467 0.1910 0.6406
C -0.5178 -0.3836 1.7242
C -0.5510 -1.8856 1.6776
N -0.0965 -2.5778 2.6732
N 0.3033 -3.1684 3.5648
H -0.5190 0.6597 -4.7990
H 0.7960 2.6456 -1.3308
H 1.7854 1.1964 -1.2942
H -1.1547 1.2607 -0.3533
H 1.3936 -0.0958 0.6535
H -0.1409 -0.0799 2.7029
H -1.5280 0.0204 1.6319
H -0.8967 -2.4524 0.8299

C#CC/C=C\CC=[N+]=[N-]:

| conformer | shape | ΔE (kcal/mol) |
| --- | --- | --- |
| 1 | C2-C3-C4-C5 127°; C4-C5-C6-C7 92°; C5-C6-C7-N8 -41° | 0.00 |
| 2 | C2-C3-C4-C5 122°; C4-C5-C6-C7 95°; C5-C6-C7-N8 -42° | 0.00 |
| 3 | C2-C3-C4-C5 -113°; C4-C5-C6-C7 114°; C5-C6-C7-N8 119° | 0.42 |
| 4 | C2-C3-C4-C5 120°; C4-C5-C6-C7 116°; C5-C6-C7-N8 122° | 0.51 |

17
C#CC/C=C\CC=[N+]=[N-] conformer 1, 0.00 kcal/mol
C -0.3461 -0.3779 -3.7556
C -0.3181 0.0297 -2.6221
C -0.3059 0.5046 -1.2375
C -0.9768 -0.4655 -0.3031
C -0.4445 -0.9757 0.8091
C 0.9253 -0.6700 1.3432
C 0.9036 0.4758 2.3263
N 0.1509 1.5010 2.0759
N -0.5487 2.3656 1.8205
H -0.3676 -0.7315 -4.7561
H -0.8300 1.4627 -1.1926
H 0.7211 0.7008 -0.9315
H -1.9872 -0.7465 -0.5736
H -1.0604 -1.6270 1.4167
H 1.3088 -1.5400 1.8743
H 1.6233 -0.4724 0.5265
H 1.5524 0.5665 3.1796

17
C#CC/C=C\CC=[N+]=[N-] conformer 2, 0.00 kcal/mol
C -3.7010 -0.7568 -0.1252
C -2.6342 -0.2245 0.0497
C -1.3270 0.3936 0.2787
C -0.3585 -0.5667 0.9146
C 0.8261 -0.9287 0.4185
C 1.4309 -0.4350 -0.8636
C 2.3706 0.7235 -0.6323
N 2.0282 1.6492 0.2080
N 1.6903 2.4234 0.9750
H -4.6424 -1.2213 -0.2810
H -1.4586 1.2571 0.9351
H -0.9396 0.7780 -0.6639
H -0.6744 -0.9845 1.8624
H 1.4407 -1.5995 1.0064
H 2.0167 -1.2338 -1.3165
H 0.6535 -0.1735 -1.5845
H 3.2787 0.8995 -1.1813

17
C#CC/C=C\CC=[N+]=[N-] conformer 3, 0.42 kcal/mol
C 1.8423 2.2003 2.1443
C 0.7807 1.9166 1.6496
C -0.5021 1.5422 1.0499
C -0.7884 0.0752 1.2298
C -0.8526 -0.8469 0.2673
C -0.6228 -0.6384 -1.2019
C 0.6124 -1.3608 -1.6654
N 0.5246 -2.2911 -2.5619
N 0.4266 -3.1047 -3.3568
H 2.7775 2.4561 2.5759
H -0.4966 1.8201 -0.0022
H -1.2921 2.1271 1.5249
H -0.9355 -0.2415 2.2551
H -1.0504 -1.8713 0.5611
H -1.4757 -1.0230 -1.7641
H -0.5438 0.4219 -1.4397
H 1.5960 -1.1818 -1.2659

17
C#CC/C=C\CC=[N+]=[N-] conformer 4, 0.51 kcal/mol
C -1.4920 0.1811 -3.6901
C -0.7059 0.3513 -2.7930
C 0.2285 0.5743 -1.6881
C -0.4729 1.0962 -0.4630
C -0.5112 0.5211 0.7406
C 0.1344 -0.7713 1.1488
C 1.1957 -0.5517 2.1915
N 1.1138 -1.1453 3.3396
N 1.0218 -1.6780 4.3451
H -2.1813 0.0279 -4.4822
H 0.7618 -0.3508 -1.4780
H 0.9760 1.3021 -2.0118
H -0.9966 2.0344 -0.6005
H -1.0477 1.0359 1.5292
H -0.6239 -1.4348 1.5689
H 0.5539 -1.2875 0.2855
H 2.0456 0.0951 2.0575

C#CC/C=C/CN(C)C:

| conformer | shape | ΔE (kcal/mol) |
| --- | --- | --- |
| 1 | C2-C3-C4-C5 0°; C4-C5-C6-N7 -124°; C5-C6-N7-C8 68° | 0.00 |
| 2 | C2-C3-C4-C5 122°; C4-C5-C6-N7 124°; C5-C6-N7-C8 170° | 0.25 |
| 3 | C2-C3-C4-C5 121°; C4-C5-C6-N7 -126°; C5-C6-N7-C8 68° | 0.41 |
| 4 | C2-C3-C4-C5 119°; C4-C5-C6-N7 14°; C5-C6-N7-C8 75° | 1.17 |
| 5 | C2-C3-C4-C5 2°; C4-C5-C6-N7 116°; C5-C6-N7-C8 -61° | 1.25 |

C#CC/C=C/CP(C)(C)=O:

| conformer | shape | ΔE (kcal/mol) |
| --- | --- | --- |
| 1 | C2-C3-C4-C5 3°; C4-C5-C6-P7 107°; C5-C6-P7-C8 -60° | 0.00 |
| 2 | C2-C3-C4-C5 122°; C4-C5-C6-P7 117°; C5-C6-P7-C8 -178° | 0.39 |
| 3 | C2-C3-C4-C5 1°; C4-C5-C6-P7 118°; C5-C6-P7-C8 -176° | 0.46 |
| 4 | C2-C3-C4-C5 117°; C4-C5-C6-P7 103°; C5-C6-P7-C8 -61° | 0.49 |
| 5 | C2-C3-C4-C5 124°; C4-C5-C6-P7 -117°; C5-C6-P7-C8 70° | 0.64 |

C#CC/C=C/CS(C)(=O)=O:

| conformer | shape | ΔE (kcal/mol) |
| --- | --- | --- |
| 1 | C2-C3-C4-C5 3°; C4-C5-C6-S7 121°; C5-C6-S7-C8 -63° | 0.00 |
| 2 | C2-C3-C4-C5 122°; C4-C5-C6-S7 115°; C5-C6-S7-C8 -62° | 0.13 |
| 3 | C2-C3-C4-C5 122°; C4-C5-C6-S7 -119°; C5-C6-S7-C8 65° | 0.56 |
| 4 | C2-C3-C4-C5 2°; C4-C5-C6-S7 -106°; C5-C6-S7-C8 -174° | 1.29 |
| 5 | C2-C3-C4-C5 124°; C4-C5-C6-S7 -110°; C5-C6-S7-C8 -174° | 1.61 |

C#CC/C=C\CS(C)(=O)=O:

| conformer | shape | ΔE (kcal/mol) |
| --- | --- | --- |
| 1 | C2-C3-C4-C5 110°; C4-C5-C6-S7 -111°; C5-C6-S7-C8 66° | 0.00 |
| 2 | C2-C3-C4-C5 124°; C4-C5-C6-S7 109°; C5-C6-S7-C8 -65° | 0.96 |
| 3 | C2-C3-C4-C5 111°; C4-C5-C6-S7 91°; C5-C6-S7-C8 176° | 1.10 |
| 4 | C2-C3-C4-C5 101°; C4-C5-C6-S7 92°; C5-C6-S7-C8 176° | 1.17 |
| 5 | C2-C3-C4-C5 137°; C4-C5-C6-S7 -84°; C5-C6-S7-C8 -51° | 1.50 |